Calculated bond strengths of NC(=CC(F)(F)F)C1CC1 (gas phase, 298.15 K, ±0.5 kcal/mol):

bond: radicals formed | bond dissociation enthalpy (kcal/mol)
C-N: amino radical, [NH2] + FC(F)(F)C=[C]C1CC1 | 103.3
C-C: [CH]=C(N)C1CC1 + F[C](F)F | 113.6
C-F: NC(=C[C](F)F)C1CC1 + fluorine atom, [F] | 117.5
C-C: N[C]=CC(F)(F)F + [CH]1CC1 | 109.8
N-H: [NH]C(=CC(F)(F)F)C1CC1 + hydrogen atom, [H] | 92.5
C-H: NC(=[C]C(F)(F)F)C1CC1 + hydrogen atom, [H] | 115.8
C-H: NC(=CC(F)(F)F)[C]1CC1 + hydrogen atom, [H] | 98.9
C-H: NC(=CC(F)(F)F)C1[CH]C1 + hydrogen atom, [H] | 109.1